## Computed reaction enthalpies from bond strengths (isolated molecules, 298.15 K, bond dissociation enthalpies in kJ/mol, ±2 kJ/mol)

CC(C#N)CN(C)C + methane, C -> CN(C)CC(C)(C)C#N + hydrogen, [H][H]; broken C-H in CC(C#N)CN(C)C 374.1, C-H in methane, C 438.0; formed C-C in CN(C)CC(C)(C)C#N 329.4, H-H in hydrogen, [H][H] 435.4; ΔH 812.1 - 764.8 = 47.3 kJ/mol